# Calculated geometry (gas phase, Å, at the energy minimum)

## C[C@H]1C[C@H]2C[C@@H](O)C[C@@H](NCc3nnno3)[C@]23OCN[C@@]13/C=N/O, C14H22N6O4

46
C[C@H]1C[C@H]2C[C@@H](O)C[C@@H](NCc3nnno3)[C@]23OCN[C@@]13/C=N/O
C 0.12 -2.23 1.77
C -1.14 -1.53 1.28
C -1.47 -0.12 1.90
C -1.34 0.98 0.78
C -0.76 2.30 1.24
C 0.64 2.20 1.86
O 0.48 2.25 3.27
C 1.36 0.91 1.44
C 1.00 0.48 0.02
N 1.90 -0.59 -0.41
C 3.11 -0.15 -1.07
C 2.88 0.57 -2.36
N 2.65 0.04 -3.52
N 2.42 1.12 -4.35
N 2.51 2.21 -3.74
O 2.82 1.90 -2.38
C -0.52 0.23 -0.27
O -0.69 0.51 -1.67
C -0.55 -0.75 -2.36
N -0.51 -1.81 -1.31
C -1.19 -1.15 -0.19
C -2.65 -0.99 -0.59
N -3.55 -1.70 -0.05
O -4.80 -1.47 -0.66
H 0.12 -2.28 2.86
H 1.04 -1.76 1.44
H 0.13 -3.26 1.40
H -1.98 -2.19 1.50
H -0.81 0.10 2.74
H -2.48 -0.11 2.29
H -2.33 1.17 0.37
H -0.71 2.97 0.37
H -1.41 2.78 1.97
H 1.22 3.06 1.54
H 1.34 2.18 3.68
H 2.44 1.07 1.46
H 1.14 0.13 2.15
H 1.15 1.36 -0.61
H 1.41 -1.31 -0.94
H 3.67 0.51 -0.40
H 3.73 -1.02 -1.28
H 0.37 -0.76 -2.94
H -1.41 -0.85 -3.03
H -1.03 -2.62 -1.63
H -2.91 -0.32 -1.41
H -5.38 -2.04 -0.16

Rotational constants (GHz): 0.343, 0.203, 0.160

## C[C@H]1C[C@@H]2CC[C@H](C(C)(C)C)[C@@H]2[C@H]2CCCC[C@H]21, C18H32

50
C[C@H]1C[C@@H]2CC[C@H](C(C)(C)C)[C@@H]2[C@H]2CCCC[C@H]21
C 1.05 1.60 3.88
C 0.86 0.72 2.65
C -0.39 -0.14 2.78
C -0.64 -1.00 1.55
C 0.31 -2.21 1.44
C 0.45 -2.50 -0.06
C -0.58 -1.58 -0.73
C -0.59 -1.59 -2.27
C 0.78 -1.40 -2.92
C -1.09 -2.98 -2.71
C -1.61 -0.58 -2.80
C -0.52 -0.30 0.17
C 0.74 0.59 0.12
C 0.92 1.46 -1.15
C 0.60 2.95 -0.95
C -0.62 3.10 -0.06
C -0.29 2.59 1.35
C 0.82 1.52 1.35
H 1.94 2.22 3.79
H 0.19 2.25 4.04
H 1.16 0.98 4.78
H 1.73 0.05 2.58
H -1.25 0.50 2.97
H -0.30 -0.80 3.65
H -1.66 -1.39 1.61
H -0.09 -3.06 1.99
H 1.28 -1.97 1.88
H 1.45 -2.27 -0.41
H 0.27 -3.55 -0.29
H -1.57 -1.99 -0.47
H 1.28 -0.49 -2.61
H 1.44 -2.24 -2.68
H 0.67 -1.37 -4.00
H -1.15 -3.03 -3.80
H -2.08 -3.19 -2.31
H -0.41 -3.77 -2.39
H -2.60 -0.79 -2.38
H -1.37 0.45 -2.56
H -1.69 -0.66 -3.89
H -1.41 0.32 -0.01
H 1.60 -0.08 0.19
H 1.94 1.36 -1.52
H 0.27 1.09 -1.94
H 0.44 3.41 -1.92
H 1.45 3.46 -0.50
H -1.44 2.52 -0.49
H -0.95 4.13 -0.02
H -1.19 2.21 1.82
H 0.05 3.43 1.96
H 1.78 2.04 1.27

Rotational constants (GHz): 0.641, 0.340, 0.258